**Computed electron affinities of radicals (gas phase, 298.15 K, from a machine-learned potential, ±0.5 kcal/mol)**

radical: anion, electron affinity (kcal/mol)
[NH]S(=O)(=O)C1CCNC1: [NH-]S(=O)(=O)C1CCNC1, 75.8
NS(=O)(=O)[C]1CCNC1: NS(=O)(=O)[C-]1CCNC1, 43.2
CC([O])CC1CC1: CC([O-])CC1CC1, 45.7
[O]B(O)C=CC[SiH3]: [O-]B(O)C=CC[SiH3], 75.5
CC#CC(C[S])N=O: CC#CC(C[S-])N=O, 55.1